Computed positions (Å) and forces (eV/Å, ±0.009), one bond to hydrogen stretched or pressed. Atoms in the order of the SMILES, hydrogens last

molecule	bond	relaxed length (Å)	length (Å)	force on H, away from its neighbour (eV/Å)	energy above the relaxed shape (eV)
C=CO[C@H](/C=C\[SiH3])CF	C1–H11	1.078	1.402	-4.902	1.069

C=CO[C@H](/C=C\[SiH3])CF

atom x y z Fx Fy Fz
C1 -2.174 -0.657 1.202 -3.122 0.271 2.953
C2 -1.801 0.464 0.589 -0.303 0.159 0.241
O3 -0.853 0.613 -0.376 0.028 -0.049 0.000
C4 -0.272 -0.576 -0.890 0.027 -0.008 0.015
C5 0.815 -1.112 0.002 0.009 -0.017 -0.005
C6 1.563 -0.366 0.823 -0.001 -0.012 0.008
Si7 1.470 1.479 1.112 0.018 -0.005 0.004
C8 0.310 -0.225 -2.239 0.016 0.025 -0.023
F9 -0.699 0.029 -3.147 -0.006 -0.008 0.008
H10 -1.729 -1.621 1.012 -0.177 -0.081 0.194
H11 -3.192 -0.577 2.163 3.556 -0.269 -3.363
H12 -2.242 1.421 0.822 0.005 -0.001 -0.007
H13 -1.055 -1.324 -1.033 -0.016 -0.015 -0.012
H14 0.999 -2.179 -0.084 -0.006 0.010 -0.004
H15 2.324 -0.900 1.384 -0.009 0.013 -0.006
H16 1.462 2.244 -0.147 0.003 -0.001 -0.004
H17 0.309 1.854 1.940 -0.011 0.005 0.002
H18 2.696 1.837 1.856 -0.004 0.002 0.000
H19 0.906 -1.055 -2.616 -0.003 -0.003 -0.003
H20 0.929 0.667 -2.153 -0.006 -0.015 0.003